# Reaction enthalpies from bond strengths, calculated (gas phase, 298.15 K, bond dissociation enthalpies in kcal/mol, ±0.5 kcal/mol)

CC(=O)NC1CCN(Cl)C(=O)C1 + chloromethane, CCl -> N-methylacetamide, CNC(C)=O + O=C1CC(Cl)CCN1Cl: ΔH 1.1 kcal/mol
  broken: N-C in CC(=O)NC1CCN(Cl)C(=O)C1 96.3, C-Cl in chloromethane, CCl 83.6
  formed: N-C in N-methylacetamide, CNC(C)=O 94.3, C-Cl in O=C1CC(Cl)CCN1Cl 84.5

CC(O)(C#N)CCl + ammonia, N -> N#CC(N)(O)CCl + methane, C: ΔH 3.3 kcal/mol
  broken: C-C in CC(O)(C#N)CCl 80.0, N-H in ammonia, N 107.2
  formed: C-N in N#CC(N)(O)CCl 79.2, C-H in methane, C 104.7